Calculated positions (Å) and forces (eV/Å, ±0.009), distorted molecules. Atoms in the order of the SMILES, hydrogens last

**C=C(C)/C=C\[C@@H](C=O)C(C)C**

Energy above the relaxed shape: 2.212 eV

atom x y z Fx Fy Fz
C1 -1.802 0.835 -1.989 3.011 -1.561 0.223
C2 -0.444 0.985 -2.148 -3.537 -3.718 1.135
C3 0.076 2.205 -2.555 3.915 2.394 -3.087
C4 0.478 -0.171 -1.934 -0.861 1.092 1.353
C5 0.549 -0.836 -0.757 1.720 -1.311 -1.292
C6 -0.235 -0.744 0.525 1.689 -4.553 -2.745
C7 -1.095 -2.109 0.428 -2.147 8.317 -4.757
O8 -0.927 -3.030 1.041 1.433 -7.007 4.419
C9 0.693 -0.719 1.650 -2.393 -2.083 4.916
C10 1.637 0.368 1.712 -0.532 3.061 -6.108
C11 -0.275 -0.620 2.992 0.433 0.316 -2.585
H12 -2.482 1.594 -2.111 -1.232 1.885 -0.360
H13 -2.214 -0.115 -1.733 -0.113 -0.527 0.122
H14 0.859 2.577 -1.908 0.094 0.212 0.566
H15 -0.628 2.973 -2.737 -0.769 0.653 -0.092
H16 0.707 2.082 -3.540 -1.229 0.125 1.398
H17 1.235 -0.297 -2.685 0.222 -0.351 -0.213
H18 1.361 -1.635 -0.744 -1.022 0.966 0.182
H19 -0.884 0.006 0.409 -2.546 3.178 0.177
H20 -1.981 -2.015 -0.355 1.325 -0.093 0.869
H21 1.165 -1.694 1.844 0.051 0.118 -0.730
H22 2.216 0.490 2.525 1.661 0.122 3.016
H23 2.361 0.281 0.786 -1.165 0.367 1.663
H24 1.020 1.355 1.503 1.393 -1.544 0.543
H25 -0.801 0.344 2.884 -0.128 -0.526 0.265
H26 -0.940 -1.491 3.043 0.077 0.465 0.004
H27 0.348 -0.580 3.841 0.649 0.001 1.116

**[N-]=[N+]=CCN**

Energy above the relaxed shape: 1.311 eV

atom x y z Fx Fy Fz
N1 -1.181 -2.440 0.581 -5.961 -6.404 0.044
N2 -0.445 -1.662 0.572 7.703 8.826 -0.064
C3 0.476 -0.615 0.573 -1.524 -4.126 0.931
C4 0.005 0.727 0.329 -6.472 -4.616 -5.337
N5 0.036 1.102 -1.131 -1.224 1.262 2.560
H6 1.457 -1.028 0.661 0.404 0.260 -0.067
H7 -1.091 0.777 0.689 1.590 0.114 -0.612
H8 0.479 1.378 0.805 4.182 5.487 4.029
H9 -0.598 0.599 -1.708 0.255 -0.529 -0.392
H10 0.973 1.201 -1.394 1.047 -0.274 -1.093